Effects of one substituent (calculated, gas phase, 298.15 K, machine-learned potential, ±0.02 eV):

**Addition of hydrogen cyanide to the carbonyl group with C#N**

{"substituent": "vinyl", "molecule": "C=CCC(=O)CCN", "product": "C=CCC(O)(C#N)CCN", "reaction_enthalpy_ev": -0.651}
{"substituent": "cyano", "molecule": "N#CCC(=O)CCN", "product": "N#CCC(O)(C#N)CCN", "reaction_enthalpy_ev": -0.643}
{"substituent": "chloro", "molecule": "NCCC(=O)CCl", "product": "N#CC(O)(CCl)CCN", "reaction_enthalpy_ev": -0.637}
{"substituent": "acetamido", "molecule": "CC(=O)NCC(=O)CCN", "product": "CC(=O)NCC(O)(C#N)CCN", "reaction_enthalpy_ev": -0.636}
{"substituent": "methoxy", "molecule": "COCC(=O)CCN", "product": "COCC(O)(C#N)CCN", "reaction_enthalpy_ev": -0.631}
{"substituent": "benzyl", "molecule": "NCCC(=O)CCc1ccccc1", "product": "N#CC(O)(CCN)CCc1ccccc1", "reaction_enthalpy_ev": -0.629}
{"substituent": "nitro", "molecule": "NCCC(=O)C[N+](=O)[O-]", "product": "N#CC(O)(CCN)C[N+](=O)[O-]", "reaction_enthalpy_ev": -0.616}
{"substituent": "H", "molecule": "CC(=O)CCN", "product": "CC(O)(C#N)CCN", "reaction_enthalpy_ev": -0.602}
{"substituent": "methylthio", "molecule": "CSCC(=O)CCN", "product": "CSCC(O)(C#N)CCN", "reaction_enthalpy_ev": -0.596}
{"substituent": "mercapto", "molecule": "NCCC(=O)CS", "product": "N#CC(O)(CS)CCN", "reaction_enthalpy_ev": -0.569}
{"substituent": "carboxy", "molecule": "NCCC(=O)CC(=O)O", "product": "N#CC(O)(CCN)CC(=O)O", "reaction_enthalpy_ev": -0.564}
{"substituent": "propargyl", "molecule": "C#CCCC(=O)CCN", "product": "C#CCCC(O)(C#N)CCN", "reaction_enthalpy_ev": -0.552}
{"substituent": "methylperoxy", "molecule": "COOCC(=O)CCN", "product": "COOCC(O)(C#N)CCN", "reaction_enthalpy_ev": -0.551}
{"substituent": "isopropyl", "molecule": "CC(C)CC(=O)CCN", "product": "CC(C)CC(O)(C#N)CCN", "reaction_enthalpy_ev": -0.540}
{"substituent": "acetoxy", "molecule": "CC(=O)OCC(=O)CCN", "product": "CC(=O)OCC(O)(C#N)CCN", "reaction_enthalpy_ev": -0.535}
{"substituent": "dimethylphosphoryl", "molecule": "CP(C)(=O)CC(=O)CCN", "product": "CP(C)(=O)CC(O)(C#N)CCN", "reaction_enthalpy_ev": -0.525}
{"substituent": "hydroxymethyl", "molecule": "NCCC(=O)CCO", "product": "N#CC(O)(CCN)CCO", "reaction_enthalpy_ev": -0.519}
{"substituent": "ethyl", "molecule": "CCCC(=O)CCN", "product": "CCCC(O)(C#N)CCN", "reaction_enthalpy_ev": -0.502}
{"substituent": "methylsulfonyl", "molecule": "CS(=O)(=O)CC(=O)CCN", "product": "CS(=O)(=O)CC(O)(C#N)CCN", "reaction_enthalpy_ev": -0.449}
{"substituent": "tert-butyl", "molecule": "CC(C)(C)CC(=O)CCN", "product": "CC(C)(C)CC(O)(C#N)CCN", "reaction_enthalpy_ev": -0.390}

**Bond dissociation enthalpy**

{"substituent": "mercapto", "molecule": "CC(CCS)C(C)(C)C", "product": "CC([CH]CS)C(C)(C)C + [H]", "bond_dissociation_enthalpy_ev": 4.182}
{"substituent": "benzyl", "molecule": "CC(CCCc1ccccc1)C(C)(C)C", "product": "CC([CH]CCc1ccccc1)C(C)(C)C + [H]", "bond_dissociation_enthalpy_ev": 4.190}
{"substituent": "tert-butyl", "molecule": "CC(CCC(C)(C)C)C(C)(C)C", "product": "CC([CH]CC(C)(C)C)C(C)(C)C + [H]", "bond_dissociation_enthalpy_ev": 4.191}
{"substituent": "H", "molecule": "CCC(C)C(C)(C)C", "product": "C[CH]C(C)C(C)(C)C + [H]", "bond_dissociation_enthalpy_ev": 4.216}
{"substituent": "amino", "molecule": "CC(CCN)C(C)(C)C", "product": "CC([CH]CN)C(C)(C)C + [H]", "bond_dissociation_enthalpy_ev": 4.231}
{"substituent": "hydroxymethyl", "molecule": "CC(CCCO)C(C)(C)C", "product": "CC([CH]CCO)C(C)(C)C + [H]", "bond_dissociation_enthalpy_ev": 4.232}
{"substituent": "methyl", "molecule": "CCCC(C)C(C)(C)C", "product": "CC[CH]C(C)C(C)(C)C + [H]", "bond_dissociation_enthalpy_ev": 4.233}
{"substituent": "ethyl", "molecule": "CCCCC(C)C(C)(C)C", "product": "CCC[CH]C(C)C(C)(C)C + [H]", "bond_dissociation_enthalpy_ev": 4.234}
{"substituent": "formyl", "molecule": "CC(CCC=O)C(C)(C)C", "product": "CC([CH]CC=O)C(C)(C)C + [H]", "bond_dissociation_enthalpy_ev": 4.246}
{"substituent": "hydroxy", "molecule": "CC(CCO)C(C)(C)C", "product": "CC([CH]CO)C(C)(C)C + [H]", "bond_dissociation_enthalpy_ev": 4.249}
{"substituent": "trifluoromethyl", "molecule": "CC(CCC(F)(F)F)C(C)(C)C", "product": "CC([CH]CC(F)(F)F)C(C)(C)C + [H]", "bond_dissociation_enthalpy_ev": 4.249}
{"substituent": "phenyl", "molecule": "CC(CCc1ccccc1)C(C)(C)C", "product": "CC([CH]Cc1ccccc1)C(C)(C)C + [H]", "bond_dissociation_enthalpy_ev": 4.252}
{"substituent": "acetoxy", "molecule": "CC(=O)OCCC(C)C(C)(C)C", "product": "CC(=O)OC[CH]C(C)C(C)(C)C + [H]", "bond_dissociation_enthalpy_ev": 4.254}
{"substituent": "carbamoyl", "molecule": "CC(CCC(N)=O)C(C)(C)C", "product": "CC([CH]CC(N)=O)C(C)(C)C + [H]", "bond_dissociation_enthalpy_ev": 4.256}
{"substituent": "nitro", "molecule": "CC(CC[N+](=O)[O-])C(C)(C)C", "product": "CC([CH]C[N+](=O)[O-])C(C)(C)C + [H]", "bond_dissociation_enthalpy_ev": 4.261}
{"substituent": "acetamido", "molecule": "CC(=O)NCCC(C)C(C)(C)C", "product": "CC(=O)NC[CH]C(C)C(C)(C)C + [H]", "bond_dissociation_enthalpy_ev": 4.265}
{"substituent": "acetyl", "molecule": "CC(=O)CCC(C)C(C)(C)C", "product": "CC(=O)C[CH]C(C)C(C)(C)C + [H]", "bond_dissociation_enthalpy_ev": 4.278}
{"substituent": "carboxy", "molecule": "CC(CCC(=O)O)C(C)(C)C", "product": "CC([CH]CC(=O)O)C(C)(C)C + [H]", "bond_dissociation_enthalpy_ev": 4.279}
{"substituent": "fluoro", "molecule": "CC(CCF)C(C)(C)C", "product": "CC([CH]CF)C(C)(C)C + [H]", "bond_dissociation_enthalpy_ev": 4.286}
{"substituent": "cyano", "molecule": "CC(CCC#N)C(C)(C)C", "product": "CC([CH]CC#N)C(C)(C)C + [H]", "bond_dissociation_enthalpy_ev": 4.298}

**Deprotonation enthalpy**

{"substituent": "carboxymethyl", "molecule": "O=C(O)CC(=O)Cc1cccs1", "product": "O=C(O)CC(=O)[CH-]c1cccs1", "deprotonation_enthalpy_ev": 14.293}
{"substituent": "difluoromethyl", "molecule": "O=C(Cc1cccs1)C(F)F", "product": "O=C([CH-]c1cccs1)C(F)F", "deprotonation_enthalpy_ev": 14.528}
{"substituent": "acetoxy", "molecule": "CC(=O)OC(=O)Cc1cccs1", "product": "CC(=O)OC(=O)[CH-]c1cccs1", "deprotonation_enthalpy_ev": 14.608}
{"substituent": "dimethylphosphino", "molecule": "CP(C)C(=O)Cc1cccs1", "product": "CP(C)C(=O)[CH-]c1cccs1", "deprotonation_enthalpy_ev": 14.711}
{"substituent": "chloromethyl", "molecule": "O=C(CCl)Cc1cccs1", "product": "O=C([CH-]c1cccs1)CCl", "deprotonation_enthalpy_ev": 14.733}
{"substituent": "2-oxopropyl", "molecule": "CC(=O)CC(=O)Cc1cccs1", "product": "CC(=O)CC(=O)[CH-]c1cccs1", "deprotonation_enthalpy_ev": 14.773}
{"substituent": "mercapto", "molecule": "O=C(S)Cc1cccs1", "product": "O=C(S)[CH-]c1cccs1", "deprotonation_enthalpy_ev": 14.778}
{"substituent": "hydroxymethyl", "molecule": "O=C(CO)Cc1cccs1", "product": "O=C([CH-]c1cccs1)CO", "deprotonation_enthalpy_ev": 14.813}
{"substituent": "phenyl", "molecule": "O=C(Cc1cccs1)c1ccccc1", "product": "O=C([CH-]c1cccs1)c1ccccc1", "deprotonation_enthalpy_ev": 14.870}
{"substituent": "2-hydroxyethyl", "molecule": "O=C(CCO)Cc1cccs1", "product": "O=C([CH-]c1cccs1)CCO", "deprotonation_enthalpy_ev": 14.875}
{"substituent": "H", "molecule": "O=CCc1cccs1", "product": "O=C[CH-]c1cccs1", "deprotonation_enthalpy_ev": 14.920}
{"substituent": "4-methoxyphenyl", "molecule": "COc1ccc(C(=O)Cc2cccs2)cc1", "product": "COc1ccc(C(=O)[CH-]c2cccs2)cc1", "deprotonation_enthalpy_ev": 14.950}
{"substituent": "4-aminophenyl", "molecule": "Nc1ccc(C(=O)Cc2cccs2)cc1", "product": "Nc1ccc(C(=O)[CH-]c2cccs2)cc1", "deprotonation_enthalpy_ev": 15.025}
{"substituent": "methoxy", "molecule": "COC(=O)Cc1cccs1", "product": "COC(=O)[CH-]c1cccs1", "deprotonation_enthalpy_ev": 15.183}